Isomers of C10H14O2 (calculated, isolated molecules, 298.15 K, from a machine-learned potential, ±0.9 kJ/mol):

isomer: ΔH relative to the lowest isomer listed (kJ/mol)
C=CC[C@H]1COC(=O)[C@@H]1C1CC1: 0.0
C=CC[C@H]1COC(=O)[C@H]1C1CC1: 3.0